Computed isomers (isolated molecules, 298.15 K)

C7H10N8S (±1.1 kJ/mol)

isomer: relative enthalpy (kJ/mol)
CC(C)(C)n1nnnc1/C=N/c1nnsn1: 0
CC(C)(C)n1nnnc1/C=N\c1nnsn1: 19

C14H18 (±1 kJ/mol)

C=C[C@H]1CC[C@@H](c2ccc(C)cc2)C1: 0
C=C[C@H]1CC[C@H](c2ccc(C)cc2)C1: 0

C7H10N2O4 (±2 kJ/mol)

NC(=O)[C@H]1CCC(=O)[C@H]([N+](=O)[O-])C1: 233
CC(=O)NCOC(=O)OCCC#N: 0